Computed proton affinities (isolated molecules, 298.15 K, ±0.02 eV):

N#CCC1CCC(C2CO2)C1=O

{"ion_formed": "N#CCC1CCC(C2C[OH+]2)C1=O", "atom": "O", "proton_affinity_ev": 8.773}
{"ion_formed": "N#CCC1CCC(C2CO2)C1=[OH+]", "atom": "O", "proton_affinity_ev": 8.744}
{"ion_formed": "[NH+]#CCC1CCC(C2CO2)C1=O", "atom": "N", "proton_affinity_ev": 8.332}

N#Cc1ccc(C2CCCC2=O)cc1

{"ion_formed": "[NH+]#Cc1ccc(C2CCCC2=O)cc1", "atom": "N", "proton_affinity_ev": 8.615}
{"ion_formed": "N#Cc1ccc(C2CCCC2=[OH+])cc1", "atom": "O", "proton_affinity_ev": 8.535}

NC(=O)C1CCC(C2CCC2)C1=O

{"ion_formed": "NC(=[OH+])C1CCC(C2CCC2)C1=O", "atom": "O", "proton_affinity_ev": 9.389}

NC(=O)C1CCCC1=O

{"ion_formed": "NC(=[OH+])C1CCCC1=O", "atom": "O", "proton_affinity_ev": 9.293}

NC1CCC(C(F)(F)F)C1=O

{"ion_formed": "[NH3+]C1CCC(C(F)(F)F)C1=O", "atom": "N", "proton_affinity_ev": 9.202}
{"ion_formed": "NC1CCC(C(F)(F)F)C1=[OH+]", "atom": "O", "proton_affinity_ev": 8.591}

NC1CCCC1=O

{"ion_formed": "[NH3+]C1CCCC1=O", "atom": "N", "proton_affinity_ev": 9.446}
{"ion_formed": "NC1CCCC1=[OH+]", "atom": "O", "proton_affinity_ev": 8.947}

NCC1CCC(C(=O)O)C1=O

{"ion_formed": "[NH3+]CC1CCC(C(=O)O)C1=O", "atom": "N", "proton_affinity_ev": 9.877}

NCC1CCC(C(F)F)C1=O

{"ion_formed": "[NH3+]CC1CCC(C(F)F)C1=O", "atom": "N", "proton_affinity_ev": 9.652}

NCC1CCC(c2ccc(C(F)(F)F)cc2)C1=O

{"ion_formed": "[NH3+]CC1CCC(c2ccc(C(F)(F)F)cc2)C1=O", "atom": "N", "proton_affinity_ev": 9.721}

NCC1CCC(c2ccc(Cl)cc2)C1=O

{"ion_formed": "[NH3+]CC1CCC(c2ccc(Cl)cc2)C1=O", "atom": "N", "proton_affinity_ev": 9.781}

Nc1ccc(C2CCC(C(F)(F)F)C2=O)cc1

{"ion_formed": "[NH3+]c1ccc(C2CCC(C(F)(F)F)C2=O)cc1", "atom": "N", "proton_affinity_ev": 9.152}
{"ion_formed": "Nc1ccc(C2CCC(C(F)(F)F)C2=[OH+])cc1", "atom": "O", "proton_affinity_ev": 8.730}

Nc1ccc(C2CCC(OC(F)(F)F)C2=O)cc1

{"ion_formed": "[NH3+]c1ccc(C2CCC(OC(F)(F)F)C2=O)cc1", "atom": "N", "proton_affinity_ev": 9.105}
{"ion_formed": "Nc1ccc(C2CCC(OC(F)(F)F)C2=[OH+])cc1", "atom": "O", "proton_affinity_ev": 8.755}